# Computed bonds broken and formed (isolated molecules, 298.15 K, bond dissociation enthalpies in kcal/mol, ±0.6 kcal/mol)

O=[N+]([O-])c1nnnn1C(F)(F)F + O → OC(F)(F)F + O=[N+]([O-])c1nnn[nH]1
Broken: C-N in O=[N+]([O-])c1nnnn1C(F)(F)F 95.5, O-H in O 118.6
Formed: C-O in OC(F)(F)F 114.6, N-H in O=[N+]([O-])c1nnn[nH]1 114.7
ΔH = 214.1 - 229.3 = -15.2 kcal/mol